# Electron affinities of radicals, computed (isolated molecules, 298.15 K, ±0.03 eV)

| radical | anion | electron affinity (eV) |
| --- | --- | --- |
| [CH2]C(=O)OC1CCCC(S(C)(=O)=O)O1 | [CH2-]C(=O)OC1CCCC(S(C)(=O)=O)O1 | 2.439 |
| CC(=O)OC1CCC[C](S(C)(=O)=O)O1 | CC(=O)OC1CCC[C-](S(C)(=O)=O)O1 | 1.705 |
| [CH2]S(=O)(=O)C1CCCC(OC(C)=O)O1 | [CH2-]S(=O)(=O)C1CCCC(OC(C)=O)O1 | 2.312 |
| CCc1ncccc1C[NH] | CCc1ncccc1C[NH-] | 1.212 |